## Calculated reaction thermochemistry (isolated molecules, 298.15 K, ±0.6 kcal/mol)

reaction                                                                                                   heat of reaction (kcal/mol)  Gibbs energy of reaction (kcal/mol)
O=[N+]([O-])c1ccnc(O)n1 + O[N+](=O)[O-] (nitric acid) ⇌ O=[N+]([O-])c1cc([N+](=O)[O-])nc(O)n1 + O (water)  -23.1                        -21.7
O=[N+]([O-])c1ccnc(O)n1 + O[N+](=O)[O-] (nitric acid) ⇌ O=[N+]([O-])c1cnc(O)nc1[N+](=O)[O-] + O (water)    -18.1                        -16.7
O=[N+]([O-])c1ccnc(O)n1 + ClCl (chlorine) ⇌ O=[N+]([O-])c1nc(O)ncc1Cl + Cl (hydrogen chloride)             -22.0                        -21.8
O=[N+]([O-])c1ccnc(O)n1 + 3 [H][H] (hydrogen) ⇌ Nc1ccnc(O)n1 + 2 O (water)                                 -123.8                       -120.4
O=[N+]([O-])c1ccnc(O)n1 + ClCl (chlorine) ⇌ O=[N+]([O-])c1cc(Cl)nc(O)n1 + Cl (hydrogen chloride)           -29.2                        -28.7
C#CC(O)(O)CCN ⇌ C#CC(O)=CCN + O (water)                                                                    11.8                         0.2
C#CC(O)(O)CCN + [H][H] (hydrogen) ⇌ C=CC(O)(O)CCN                                                          -44.7                        -35.6
C#CC(O)(O)CCN + ClCl (chlorine) ⇌ C#CC(O)(O)C(Cl)CN + Cl (hydrogen chloride)                               -26.4                        -26.2
C#CC(O)(O)CCN + C (methane) ⇌ C#CC(C)(O)O + CCN (ethylamine)                                               6.9                          4.1
C#CC(O)(O)CCN + ClCl (chlorine) ⇌ C#CC(O)(O)CC(N)Cl + Cl (hydrogen chloride)                               -34.4                        -33.8
C#CC(O)(O)CCN + C (methane) ⇌ C#CC(O)O + CCCN                                                              12.7                         9.4